**Computed isomers (isolated molecules, 298.15 K, from a machine-learned potential, ±0.3 kcal/mol)**

**C10H7ClN4O2**

isomer,enthalpy above the lowest of these (kcal/mol)
CC(=O)/C(=N\c1cnno1)c1cncc(Cl)c1,0.0
CC(=O)/C(=N/c1cnno1)c1cncc(Cl)c1,0.7

**C11H15N5O4S**

isomer,enthalpy above the lowest of these (kcal/mol)
O=C(N[C@H]1C[C@H]2CCSCC[C@]2([N+](=O)[O-])O1)n1ccnn1,0.0
O=C(N[C@H]1C[C@@H]2CCSCC[C@@]2([N+](=O)[O-])O1)n1ccnn1,0.3
O=C(N[C@H]1C[C@@H]2CCSCC[C@]2([N+](=O)[O-])O1)n1ccnn1,1.0
O=C(N[C@H]1C[C@H]2CCSCC[C@@]2([N+](=O)[O-])O1)n1ccnn1,3.2

**C6H8BrN**

isomer,enthalpy above the lowest of these (kcal/mol)
N/C=C/C=C/C=C\Br,0.0
Br/C=C\C=N\C1CC1,15.1